# Reaction energies, computed (isolated molecules, 298.15 K, from a machine-learned potential, ±2 kJ/mol)

| reaction | type | ΔH (kJ/mol) |
| --- | --- | --- |
| C#CCC(O)CC(F)(F)F + chlorine (ClCl) → C#CCC(O)(Cl)CC(F)(F)F + hydrogen chloride (Cl) | chlorination of a saturated carbon | -126 |
| C#CCC(O)CC(F)(F)F + chlorine (ClCl) → C#CCC(O)C(Cl)C(F)(F)F + hydrogen chloride (Cl) | chlorination of a saturated carbon | -101 |
| C#CCC(O)CN → C#CCC=CN + water (O) | loss of water | 37 |
| C#CCC(O)CN + methane (C) → ethylacetylene (C#CCC) + ethanolamine (NCCO) | exchange of groups with methane | 31 |
| C#CCC(O)CNC(C)=O → C#CCC=CNC(C)=O + water (O) | loss of water | 48 |
| C#CCC(O)CNC(C)=O + water (O) → C#CCC(O)CN + acetic acid (CC(=O)O) | hydrolysis of the C(=O)-N bond | 26 |
| C#CCC(O)COC + chlorine (ClCl) → C#CCC(O)C(Cl)OC + hydrogen chloride (Cl) | chlorination of a saturated carbon | -139 |
| C#CCC(O)COC → C#CCC=COC + water (O) | loss of water | 42 |
| C#CCC(O)CS + chlorine (ClCl) → C#CC(Cl)C(O)CS + hydrogen chloride (Cl) | chlorination of a saturated carbon | -109 |
| C#CCC(O)CS + methane (C) → (2-hydroxyethyl)acetylene (C#CCCO) + CCS | exchange of groups with methane | 33 |
| C#CCC(O)C[N+](=O)[O-] + 3 hydrogen ([H][H]) → C#CCC(O)CN + 2 water (O) | reduction of the nitro group with hydrogen | -438 |
| C#CCC(O)C[N+](=O)[O-] → C#CCC(=O)C[N+](=O)[O-] + hydrogen ([H][H]) | loss of hydrogen from the alcohol | 90 |